# Conformers, computed (isolated molecules, atoms numbered as in the SMILES, hydrogens last, ±0.4 kJ/mol)

## C=Cc1cccc(/C=C/c2cccc(Cl)c2)c1CO

conformer: shape | ΔE (kJ/mol)
1: C1-C2-C3-C4 35°; C6-C7-C8-C9 -29°; C8-C9-C10-C11 6°; C7-C17-C18-O19 75°; C17-C18-O19-H34 47° | 0.00
2: C1-C2-C3-C4 37°; C6-C7-C8-C9 31°; C8-C9-C10-C11 175°; C7-C17-C18-O19 90°; C17-C18-O19-H34 -50° | 2.84
3: C1-C2-C3-C4 36°; C6-C7-C8-C9 -33°; C8-C9-C10-C11 -16°; C7-C17-C18-O19 84°; C17-C18-O19-H34 179° | 2.95
4: C1-C2-C3-C4 35°; C6-C7-C8-C9 -30°; C8-C9-C10-C11 -179°; C7-C17-C18-O19 84°; C17-C18-O19-H34 179° | 2.97
5: C1-C2-C3-C4 -141°; C6-C7-C8-C9 -31°; C8-C9-C10-C11 -175°; C7-C17-C18-O19 84°; C17-C18-O19-H34 -179° | 3.98

## C=Cc1cccc(/C=C\c2cccc(Cl)c2)c1CO

1: C1-C2-C3-C4 32°; C6-C7-C8-C9 116°; C8-C9-C10-C11 146°; C7-C17-C18-O19 114°; C17-C18-O19-H34 -62° | 0.00
2: C1-C2-C3-C4 -33°; C6-C7-C8-C9 48°; C8-C9-C10-C11 -144°; C7-C17-C18-O19 -80°; C17-C18-O19-H34 -47° | 7.14
3: C1-C2-C3-C4 33°; C6-C7-C8-C9 -49°; C8-C9-C10-C11 -37°; C7-C17-C18-O19 97°; C17-C18-O19-H34 -178° | 9.74

## C=Cc1cccc(/C=C/c2ccccc2)c1

1: C1-C2-C3-C4 1°; C6-C7-C8-C9 -180°; C8-C9-C10-C11 180° | 0.00
2: C1-C2-C3-C4 180°; C6-C7-C8-C9 -1°; C8-C9-C10-C11 1° | 0.04
3: C1-C2-C3-C4 0°; C6-C7-C8-C9 0°; C8-C9-C10-C11 180° | 0.29
4: C1-C2-C3-C4 -166°; C6-C7-C8-C9 -179°; C8-C9-C10-C11 -180° | 0.63

## C=Cc1cccc(/C=C\c2ccccc2)c1

1: C1-C2-C3-C4 159°; C6-C7-C8-C9 -144°; C8-C9-C10-C11 -136° | 0.00
2: C1-C2-C3-C4 6°; C6-C7-C8-C9 145°; C8-C9-C10-C11 141° | 1.61
3: C1-C2-C3-C4 173°; C6-C7-C8-C9 -41°; C8-C9-C10-C11 144° | 2.48
4: C1-C2-C3-C4 176°; C6-C7-C8-C9 40°; C8-C9-C10-C11 -144° | 2.57
5: C1-C2-C3-C4 11°; C6-C7-C8-C9 -41°; C8-C9-C10-C11 144° | 2.67

## C=Cc1cccc(/C=N/O)c1/N=N/c1[nH]cc2c1NCCC2

1: C1-C2-C3-C4 31°; C6-C7-C8-N9 31°; C8-N9-O10-H30 -179°; C7-C11-N12-N13 34°; N12-N13-C14-N15 -180°; hydrogen bond N19-H···N12 2.25 Å | 0.00
2: C1-C2-C3-C4 -19°; C6-C7-C8-N9 29°; C8-N9-O10-H30 -179°; C7-C11-N12-N13 40°; N12-N13-C14-N15 -179°; hydrogen bond N19-H···N12 2.30 Å | 1.38
3: C1-C2-C3-C4 29°; C6-C7-C8-N9 42°; C8-N9-O10-H30 179°; C7-C11-N12-N13 25°; N12-N13-C14-N15 -1° | 1.44
4: C1-C2-C3-C4 -34°; C6-C7-C8-N9 -2°; C8-N9-O10-H30 180°; C7-C11-N12-N13 146°; N12-N13-C14-N15 1° | 3.08

## C=Cc1cccc(CCCc2ccncc2)c1[Si](C)(C)C

1: C1-C2-C3-C4 42°; C6-C7-C8-C9 73°; C7-C8-C9-C10 -176°; C8-C9-C10-C11 -66°; C9-C10-C11-C12 -87° | 0.00
2: C1-C2-C3-C4 36°; C6-C7-C8-C9 99°; C7-C8-C9-C10 -179°; C8-C9-C10-C11 63°; C9-C10-C11-C12 71° | 2.45
3: C1-C2-C3-C4 36°; C6-C7-C8-C9 100°; C7-C8-C9-C10 -179°; C8-C9-C10-C11 -178°; C9-C10-C11-C12 100° | 2.46
4: C1-C2-C3-C4 33°; C6-C7-C8-C9 110°; C7-C8-C9-C10 -57°; C8-C9-C10-C11 87°; C9-C10-C11-C12 63° | 2.60
5: C1-C2-C3-C4 43°; C6-C7-C8-C9 80°; C7-C8-C9-C10 178°; C8-C9-C10-C11 -178°; C9-C10-C11-C12 85° | 3.49